Proton affinities (computed, gas phase, 298.15 K, machine-learned potential, ±1.8 kJ/mol):

**C[SiH2]OC(F)(F)F**

ion formed: atom, proton affinity (kJ/mol)
C[SiH2][OH+]C(F)(F)F: O, 695

**C[SiH2]S**

C[SiH2][SH2+]: S, 780

**C[SiH2]S(C)(=O)=O**

C[SiH2]S(C)(=O)=[OH+]: O, 835